# Calculated bonds broken and formed (gas phase, 298.15 K, bond dissociation enthalpies in kJ/mol, ±1.8 kJ/mol)

C1=CCNC=C1 + O (water) -> ON1C=CC=CC1 + [H][H] (hydrogen)
Broken: N-H in C1=CCNC=C1 318.6, O-H in O (water) 496.4
Formed: N-O in ON1C=CC=CC1 165.8, H-H in [H][H] (hydrogen) 435.4
ΔH = 815.0 - 601.2 = 213.8 kJ/mol